# Vibrations of O=C(O)[C@H]1C[C@H]2CC[C@@H](NO)CC[C@H]21, C10H17NO3 (calculated, isolated molecules, harmonic)

Harmonic vibrations (cm^-1): 38, 58, 63, 104, 147, 190, 235, 252, 274, 288, 320, 329, 342, 378, 432, 463, 508, 522, 602, 616, 656, 705, 740, 784, 801, 816, 854, 884, 901, 909, 942, 968, 1001, 1006, 1039, 1045, 1051, 1074, 1090, 1104, 1123, 1158, 1168, 1187, 1203, 1219, 1221, 1262, 1272, 1273, 1283, 1306, 1310, 1340, 1345, 1361, 1370, 1385, 1396, 1403, 1408, 1421, 1424, 1478, 1479, 1490, 1493, 1508, 1511, 1805, 2984, 3015, 3031, 3033, 3038, 3042, 3057, 3058, 3074, 3083, 3091, 3091, 3108, 3135, 3474, 3768, 3837
Zero-point energy: 170.2 kcal/mol
Entropy at 298.15 K (vibrations below 60 cm^-1 counted as 60): 476.6 J/(mol K)
Rotational constants (GHz): 1.036, 0.502, 0.427